Molecules relaxed and distorted: computed positions (pm); atoms in the order of the SMILES, hydrogens last

# Fc1ccc(/C=C/c2ccccc2)cc1

287 zJ higher:
{"atoms": ["F", "C", "C", "C", "C", "C", "C", "C", "C", "C", "C", "C", "C", "C", "C", "H", "H", "H", "H", "H", "H", "H", "H", "H", "H", "H"],
 "positions": [[49.2, 552.2, 241.2], [25.5, 431.9, 184.4], [131.2, 342.6, 180.5], [107.0, 204.5, 122.4], [-14.9, 177.1, 74.8], [-48.2, 32.5, 16.5], [50.1, -49.7, -9.7], [17.8, -184.7, -73.6], [123.4, -261.8, -112.4], [102.3, -383.6, -182.9], [-22.4, -426.1, -195.9], [-130.2, -352.2, -150.8], [-108.7, -231.5, -97.5], [-109.2, 274.5, 84.4], [-95.7, 398.5, 135.6], [223.5, 366.0, 219.2], [184.8, 136.1, 124.7], [-150.6, 27.1, -6.5], [149.9, -29.5, 0.9], [222.2, -223.1, -103.3], [188.4, -439.9, -207.9], [-45.5, -527.3, -240.4], [-236.0, -394.6, -163.9], [-198.1, -174.3, -61.7], [-219.3, 243.5, 45.0], [-179.4, 466.3, 142.8]]}

Relaxed:
{"atoms": ["F", "C", "C", "C", "C", "C", "C", "C", "C", "C", "C", "C", "C", "C", "C", "H", "H", "H", "H", "H", "H", "H", "H", "H", "H", "H"],
 "positions": [[48.0, 550.0, 236.6], [26.2, 428.2, 184.6], [130.4, 336.9, 182.1], [107.6, 211.1, 128.5], [-17.9, 175.9, 77.0], [-46.2, 45.2, 17.5], [44.2, -49.5, -12.1], [16.3, -179.7, -72.9], [123.9, -257.9, -116.0], [103.4, -381.6, -175.9], [-25.5, -429.9, -193.4], [-133.8, -353.6, -150.0], [-113.3, -230.2, -90.2], [-120.2, 271.0, 82.4], [-99.3, 397.6, 135.9], [226.7, 364.8, 222.0], [188.5, 139.5, 127.7], [-150.6, 27.3, -5.8], [149.2, -30.0, 6.8], [224.6, -220.7, -102.6], [188.2, -440.3, -208.5], [-42.1, -526.2, -239.6], [-234.4, -391.2, -162.0], [-198.5, -173.4, -55.6], [-217.9, 245.5, 43.6], [-178.0, 471.4, 139.7]]}

# C#CC[C@H](C=C)C[C@@H](C#N)C=C

1048 zJ higher:
{"atoms": ["C", "C", "C", "C", "C", "C", "C", "C", "C", "N", "C", "C", "H", "H", "H", "H", "H", "H", "H", "H", "H", "H", "H", "H", "H"],
 "positions": [[134.6, 353.2, -139.8], [178.6, 238.8, -110.4], [194.5, 102.7, -83.1], [104.0, 10.1, 16.4], [167.3, -120.1, 60.4], [195.5, -125.4, 167.1], [-35.6, 12.6, -50.5], [-137.8, -46.4, 39.8], [-146.1, 35.5, 176.7], [-147.6, 100.1, 274.4], [-288.7, -49.4, -14.7], [-332.1, -165.1, -40.6], [96.3, 445.3, -161.1], [299.9, 84.0, -37.1], [219.7, 28.2, -182.3], [99.6, 84.5, 94.4], [170.7, -171.4, -37.7], [224.9, -245.5, 190.8], [176.3, -83.7, 254.7], [-63.0, 115.7, -80.4], [-11.4, -49.7, -148.0], [-100.3, -148.2, 75.2], [-309.7, 44.3, -53.3], [-296.9, -260.8, -19.3], [-428.7, -176.5, -106.1]]}

Relaxed:
{"atoms": ["C", "C", "C", "C", "C", "C", "C", "C", "C", "N", "C", "C", "H", "H", "H", "H", "H", "H", "H", "H", "H", "H", "H", "H", "H"],
 "positions": [[130.8, 342.6, -148.4], [166.7, 230.4, -122.4], [207.5, 94.5, -87.5], [110.1, 26.2, 10.0], [163.3, -108.4, 48.7], [187.5, -146.5, 174.1], [-28.8, 14.8, -53.0], [-134.0, -46.6, 40.8], [-141.9, 31.4, 165.2], [-146.5, 94.3, 262.1], [-269.0, -53.3, -25.2], [-330.9, -167.6, -53.5], [100.6, 441.5, -171.6], [306.7, 97.5, -42.2], [215.8, 34.7, -178.5], [102.8, 88.1, 99.7], [181.6, -178.0, -32.8], [225.6, -244.9, 196.9], [169.4, -79.4, 257.1], [-62.3, 113.7, -84.4], [-24.0, -48.0, -142.3], [-102.7, -147.3, 68.7], [-314.1, 41.7, -51.5], [-287.2, -263.1, -27.0], [-426.7, -168.7, -103.1]]}

# C#CCC(=S)OCc1ccc([N+](=O)[O-])cc1

Relaxed:
{"atoms": ["C", "C", "C", "C", "S", "O", "C", "C", "C", "C", "C", "N", "O", "O", "C", "C", "H", "H", "H", "H", "H", "H", "H", "H", "H"],
 "positions": [[-98.1, -328.6, -173.9], [8.2, -331.5, -117.3], [135.8, -333.6, -46.1], [166.4, -198.5, 14.7], [177.0, -170.1, 174.2], [182.7, -109.2, -82.9], [200.8, 28.2, -46.4], [71.2, 91.9, -4.0], [72.0, 192.7, 91.9], [-46.0, 255.7, 129.1], [-164.0, 215.0, 68.9], [-289.5, 280.3, 108.1], [-283.8, 367.1, 194.0], [-392.1, 244.1, 52.2], [-168.0, 114.3, -26.2], [-49.0, 52.8, -62.8], [-191.9, -327.4, -223.7], [216.0, -358.8, -115.7], [133.8, -407.8, 33.1], [275.1, 35.6, 32.9], [238.8, 74.6, -137.1], [164.9, 221.2, 139.2], [-48.1, 333.6, 203.5], [-262.4, 85.5, -69.7], [-50.0, -27.0, -135.6]]}

61 zJ higher:
{"atoms": ["C", "C", "C", "C", "S", "O", "C", "C", "C", "C", "C", "N", "O", "O", "C", "C", "H", "H", "H", "H", "H", "H", "H", "H", "H"],
 "positions": [[-98.1, -328.6, -173.9], [8.2, -331.5, -117.3], [135.8, -333.6, -46.1], [166.4, -198.5, 14.7], [177.0, -170.1, 174.2], [182.7, -109.2, -82.9], [200.8, 28.2, -46.4], [71.2, 91.9, -4.0], [72.0, 192.7, 91.9], [-46.0, 255.7, 129.1], [-164.0, 215.0, 68.9], [-289.5, 280.3, 108.1], [-283.8, 367.1, 194.0], [-392.1, 244.1, 52.2], [-168.0, 114.3, -26.2], [-49.0, 52.8, -62.8], [-191.9, -327.4, -223.7], [216.0, -358.8, -115.7], [133.8, -407.8, 33.1], [275.1, 35.6, 32.9], [238.8, 74.6, -137.1], [153.8, 218.3, 133.2], [-48.1, 333.6, 203.5], [-262.4, 85.5, -69.7], [-50.0, -27.0, -135.6]]}

# C=C(C)c1cc(C(C)(C)C)on1

59 zJ higher:
{"atoms": ["C", "C", "C", "C", "C", "C", "C", "C", "C", "C", "O", "N", "H", "H", "H", "H", "H", "H", "H", "H", "H", "H", "H", "H", "H", "H", "H"],
 "positions": [[76.5, -331.7, -145.0], [155.6, -227.9, -130.5], [300.5, -230.5, -174.8], [106.8, -102.9, -71.5], [-21.7, -72.5, -20.6], [-15.2, 58.8, 21.5], [-112.1, 147.1, 85.6], [-119.8, 273.9, -2.5], [-248.4, 80.3, 102.6], [-56.8, 190.5, 223.8], [110.9, 99.6, 1.2], [186.4, 0.8, -57.4], [-26.9, -333.0, -114.2], [114.2, -426.1, -191.1], [329.4, -325.4, -213.1], [368.6, -211.7, -91.2], [322.2, -147.3, -242.6], [-108.6, -133.7, -15.9], [-28.0, 325.2, -12.7], [-196.9, 344.8, 44.1], [-165.4, 244.1, -97.7], [-238.7, -5.6, 168.4], [-312.8, 151.1, 149.7], [-284.7, 49.1, 7.3], [-126.1, 261.7, 271.2], [-38.7, 104.2, 291.0], [40.4, 236.1, 215.9]]}

Relaxed:
{"atoms": ["C", "C", "C", "C", "C", "C", "C", "C", "C", "C", "O", "N", "H", "H", "H", "H", "H", "H", "H", "H", "H", "H", "H", "H", "H", "H", "H"],
 "positions": [[77.2, -334.1, -144.2], [157.5, -228.2, -129.7], [301.1, -229.1, -172.5], [106.8, -104.1, -70.1], [-23.5, -74.3, -20.0], [-14.0, 53.8, 23.1], [-110.2, 149.1, 86.8], [-124.6, 273.1, -1.9], [-245.6, 80.6, 102.4], [-56.7, 190.1, 224.4], [111.1, 99.5, 1.6], [187.0, -1.0, -57.5], [-26.2, -332.0, -113.0], [114.1, -425.8, -188.1], [327.3, -325.9, -214.7], [366.5, -208.1, -88.1], [319.6, -151.4, -246.6], [-109.7, -138.1, -16.6], [-28.7, 322.8, -15.1], [-194.0, 343.3, 44.2], [-163.1, 246.1, -100.2], [-238.0, -7.8, 165.7], [-316.2, 149.5, 148.7], [-285.9, 50.7, 5.6], [-126.1, 259.8, 271.4], [-45.8, 103.2, 289.2], [40.4, 238.6, 215.4]]}

# CN(C)c1cc(C(N)=O)on1

Relaxed:
{"atoms": ["C", "N", "C", "C", "C", "C", "C", "N", "O", "O", "N", "H", "H", "H", "H", "H", "H", "H", "H", "H"],
 "positions": [[-131.4, 90.9, 242.4], [-18.7, 103.6, 151.7], [13.5, 239.9, 114.4], [-12.0, 9.6, 52.0], [76.7, 8.4, -60.2], [47.8, -108.4, -121.4], [105.7, -169.7, -243.4], [54.3, -290.6, -275.4], [192.4, -112.8, -306.8], [-49.3, -174.4, -56.2], [-88.9, -97.7, 54.2], [-226.2, 115.6, 193.6], [-115.7, 158.2, 326.3], [-137.4, -11.3, 278.8], [-64.0, 285.6, 51.8], [24.2, 299.1, 205.1], [108.1, 243.1, 61.0], [150.5, 80.1, -90.8], [-18.0, -332.5, -219.9], [88.8, -336.9, -357.4]]}

296 zJ higher:
{"atoms": ["C", "N", "C", "C", "C", "C", "C", "N", "O", "O", "N", "H", "H", "H", "H", "H", "H", "H", "H", "H"],
 "positions": [[-132.6, 90.2, 246.9], [-27.8, 99.4, 152.0], [13.6, 228.8, 114.3], [-16.2, 6.3, 47.0], [84.6, 3.0, -61.8], [42.3, -107.2, -118.2], [108.2, -162.0, -247.7], [69.1, -286.8, -276.7], [193.0, -101.0, -297.0], [-54.0, -177.2, -56.2], [-87.1, -109.8, 54.8], [-240.8, 125.0, 197.3], [-118.8, 157.1, 331.0], [-145.9, -11.7, 287.6], [-60.5, 275.9, 45.5], [23.7, 300.1, 203.9], [107.9, 246.9, 52.5], [142.5, 72.6, -104.6], [-11.1, -335.0, -214.4], [90.0, -344.4, -357.0]]}

# CO[C@H]1C[C@H]1C(C)(C)C

840 zJ higher:
{"atoms": ["C", "O", "C", "C", "C", "C", "C", "C", "C", "H", "H", "H", "H", "H", "H", "H", "H", "H", "H", "H", "H", "H", "H", "H", "H"],
 "positions": [[-192.3, 30.1, -270.6], [-125.6, 55.4, -145.6], [-151.4, -23.5, -39.7], [-66.8, -166.9, -39.9], [-34.3, -49.5, 81.4], [83.0, 26.0, 82.1], [166.5, -40.0, 200.8], [164.3, 47.6, -39.8], [29.3, 167.8, 132.8], [-297.4, -17.7, -255.3], [-138.2, -74.1, -311.0], [-151.6, 99.7, -327.0], [-254.3, -56.8, -18.8], [12.7, -177.1, -116.2], [-106.1, -276.8, -20.5], [-93.5, -85.4, 169.8], [175.7, -123.2, 171.0], [248.8, 21.8, 225.9], [99.9, -31.2, 286.9], [109.3, 73.2, -133.0], [241.7, 104.1, -20.5], [189.3, -56.9, -50.0], [-33.5, 155.2, 214.5], [-24.5, 216.5, 39.7], [115.0, 221.1, 157.7]]}

Relaxed:
{"atoms": ["C", "O", "C", "C", "C", "C", "C", "C", "C", "H", "H", "H", "H", "H", "H", "H", "H", "H", "H", "H", "H", "H", "H", "H", "H"],
 "positions": [[-181.2, 17.8, -263.4], [-123.5, 54.5, -139.8], [-148.2, -41.5, -42.0], [-63.6, -166.0, -38.6], [-48.9, -59.4, 67.8], [76.4, 25.1, 87.3], [156.2, -37.3, 201.9], [166.5, 31.9, -35.8], [32.7, 166.2, 126.5], [-289.6, 5.7, -254.0], [-138.6, -75.8, -300.2], [-160.0, 97.7, -333.8], [-253.4, -51.3, -16.6], [14.3, -171.0, -113.3], [-109.4, -260.3, -13.0], [-95.7, -84.2, 162.5], [184.2, -140.0, 178.1], [247.5, 19.5, 220.3], [97.9, -38.4, 294.1], [113.8, 72.2, -121.9], [251.7, 96.5, -13.9], [205.7, -66.6, -61.5], [-31.5, 163.7, 214.7], [-22.8, 212.9, 45.2], [119.4, 228.3, 149.7]]}